Computed positions (Å), relaxed positions (Å), forces (eV/Å, ±0.009) and work on the way back, half of force times distance (eV), distorted molecules. Atoms in the order of the SMILES, hydrogens last

C/C=C(\O)CSC

atom x y z x0 y0 z0 Fx Fy Fz work
C1 0.76 -0.88 2.19 0.85 -0.86 2.31 1.39 1.00 3.50 0.28
C2 0.46 0.33 1.27 0.56 0.20 1.30 1.88 -6.17 -2.69 0.45
C3 0.67 0.10 -0.07 0.76 0.07 -0.01 1.41 -0.85 0.82 0.10
O4 1.34 -1.12 -0.67 1.26 -1.09 -0.54 6.07 4.42 16.37 0.89
C5 0.54 1.18 -1.05 0.48 1.16 -1.00 -1.62 1.75 0.11 0.03
S6 -0.59 0.76 -2.47 -0.50 0.57 -2.41 0.04 -0.95 -0.01 0.09
C7 -2.02 0.02 -1.51 -1.97 0.03 -1.53 0.73 4.24 -1.21 0.05
H8 1.61 -0.47 3.03 1.62 -0.54 3.01 -1.90 -1.24 -2.22 0.06
H9 1.13 -1.90 1.83 1.19 -1.77 1.83 -0.53 2.06 -0.16 0.12
H10 -0.09 -1.09 2.91 -0.04 -1.09 2.90 0.65 0.26 -0.99 0.02
H11 0.20 1.24 1.67 0.19 1.16 1.65 -0.75 1.88 0.59 -0.08
H12 0.95 -1.20 -1.35 1.02 -1.10 -1.47 -7.99 -1.86 -14.58 0.50
H13 1.56 1.42 -1.45 1.41 1.52 -1.45 -1.32 0.23 0.18 0.11
H14 -0.09 2.04 -0.53 -0.02 1.99 -0.52 2.01 -1.31 -0.90 0.10
H15 -2.72 -0.37 -2.19 -2.65 -0.39 -2.27 -0.70 -0.53 -0.95 0.02
H16 -2.43 0.94 -1.04 -2.45 0.87 -1.03 -0.01 -1.22 0.25 0.04
H17 -1.63 -0.68 -0.88 -1.72 -0.74 -0.79 0.65 -1.72 1.87 0.11

Sum of the work: 2.90 eV. Energy above the relaxed shape: 3.08 eV

COC[C@@H]1C(=O)N[C@@H]1CCO

atom x y z x0 y0 z0 Fx Fy Fz work
C1 -0.74 2.88 1.78 -0.76 2.79 1.85 3.87 -3.51 3.38 0.24
O2 -1.17 1.72 1.15 -1.12 1.57 1.25 2.02 -3.71 -0.04 0.33
C3 -0.18 0.52 1.54 -0.27 0.52 1.68 -4.86 1.53 1.31 0.31
C4 -0.69 -0.79 0.97 -0.72 -0.76 1.02 -1.84 6.79 0.02 0.13
C5 0.16 -1.86 1.19 0.21 -1.96 1.26 1.61 -4.49 5.71 0.46
O6 0.63 -2.57 2.05 0.65 -2.52 2.23 0.51 0.85 1.72 0.18
N7 0.14 -2.12 -0.02 0.37 -2.15 -0.08 8.41 -9.52 -9.51 1.40
C8 -0.49 -1.11 -0.57 -0.42 -0.98 -0.49 4.93 8.46 3.14 0.85
C9 0.31 0.07 -1.22 0.35 0.09 -1.23 1.67 -9.19 -4.38 -0.04
C10 0.62 -0.41 -2.81 0.60 -0.29 -2.67 1.86 7.23 2.86 0.62
O11 1.43 -1.47 -2.61 1.36 -1.50 -2.68 0.65 -2.83 -2.71 0.11
H12 0.33 3.12 1.71 0.26 3.08 1.58 -0.17 0.29 -1.35 0.09
H13 -1.41 3.53 1.49 -1.46 3.54 1.49 -2.84 4.11 -1.14 0.09
H14 -0.69 2.73 2.89 -0.83 2.73 2.94 -1.04 0.18 -0.30 0.07
H15 0.72 0.79 1.16 0.77 0.75 1.42 2.63 0.81 -0.52 -0.02
H16 -0.26 0.46 2.67 -0.32 0.40 2.76 0.55 0.10 -1.31 -0.08
H17 -1.70 -0.82 1.19 -1.76 -0.96 1.29 -2.30 -0.69 1.08 0.17
H18 0.98 -2.73 -0.64 1.01 -2.71 -0.62 -3.31 1.76 2.63 -0.01
H19 -1.32 -1.31 -0.93 -1.31 -1.26 -1.06 -7.78 -1.75 -4.30 0.20
H20 1.21 0.12 -0.72 1.30 0.28 -0.74 2.23 0.01 0.73 0.09
H21 -0.15 0.87 -1.08 -0.23 1.02 -1.21 -4.22 6.91 0.50 0.65
H22 1.41 0.64 -3.28 1.15 0.50 -3.18 -2.46 -2.85 0.94 0.57
H23 -0.31 -0.35 -3.36 -0.35 -0.44 -3.19 0.24 -1.05 -0.32 0.02
H24 1.68 -1.84 -3.51 1.54 -1.74 -3.59 -0.36 0.58 1.87 -0.02

Sum of the work: 6.41 eV. Energy above the relaxed shape: 6.56 eV